## Enthalpies of isomers (calculated, isolated molecules, 298.15 K)

### C9H14O4 (±0.6 kcal/mol)

isomer: relative enthalpy (kcal/mol)
C=C(C)[C@H](CC(=O)OC)OC(C)=O: 0.5
O=C(O)CCOC(=O)CC1CCC1: 0.0

### C5H7BrOS (±0.18 kcal/mol)

C[S@](=O)/C=C\C=C\Br: 2.7
C[S@](=O)/C=C\C=C/Br: 1.9
C[S@](=O)/C=C/C=C\Br: 0.2
C[S@](=O)/C=C/C=C/Br: 0.0

### C13H9ClN6O4 (±0.3 kcal/mol)

NC(=O)c1c(/C(Cl)=N\O)ccnc1NC(=O)c1nccc(C=O)n1: 1.1
NC(=O)c1c(/C(Cl)=N/O)ccnc1NC(=O)c1nccc(C=O)n1: 0.0

### C9H10BrNO (±0.5 kcal/mol)

N#CCCC[C@H](Br)c1ccco1: 29.1
O=C(CBr)NCc1ccccc1: 2.1
O=C(Cc1ccccc1)NCBr: 0.0

### C7H8O4 (±0.2 kcal/mol)

CC(=O)O/C=C/C(C=O)C=O: 1.8
CC(=O)O/C=C\C(C=O)C=O: 0.0

### C12H24 (±0.2 kcal/mol)

CC[C@H]1CCCC[C@@H](C(C)C)C1: 0.2
CC[C@H]1CCCC[C@H](C(C)C)C1: 0.0

### C15H13FO2 (±0.3 kcal/mol)

O[C@H](/C=C\c1ccc(F)cc1)Oc1ccccc1: 1.4
O[C@H](/C=C/c1ccc(F)cc1)Oc1ccccc1: 0.0

### C11H12F3NO3 (±0.3 kcal/mol)

NC(=O)C[C@H](O)[C@@H](O)c1ccc(C(F)(F)F)cc1: 0.8
NC(=O)C[C@H](O)[C@H](O)c1ccc(C(F)(F)F)cc1: 0.0